**Tautomeric equilibria, computed (isolated molecules, 298.15 K, machine-learned potential, ±0.6 kcal/mol)**

| tautomer A | tautomer B | ΔH (A to B) (kcal/mol) | ΔG (A to B) (kcal/mol) | B at equilibrium (%) |
| --- | --- | --- | --- | --- |
| CC(=O)Oc1cncc(C(=O)O)c1 | C=C(O)Oc1cncc(C(=O)O)c1 | 24.8 | 25.1 | <1 |
| CC(=O)Oc1cncc(C(C)(C)C)c1 | C=C(O)Oc1cncc(C(C)(C)C)c1 | 24.7 | 25.2 | <1 |
| CC(=O)Oc1cncc(C(C)C)c1 | C=C(O)Oc1cncc(C(C)C)c1 | 24.7 | 25.2 | <1 |
| CC(=O)Oc1cncc(C(N)=O)c1 | C=C(O)Oc1cncc(C(N)=O)c1 | 24.8 | 25.1 | <1 |
| CC(=O)Oc1cncc(C(N)=O)c1 | C=C(O)Oc1cncc(C(=N)O)c1 | 36.4 | 37.1 | <1 |
| CC(=O)Oc1cncc(C(N)=O)c1 | CC(=O)Oc1cncc(C(=N)O)c1 | 11.8 | 12.0 | <1 |
| CC(=O)Oc1cncc(C)c1 | C=C(O)Oc1cncc(C)c1 | 24.7 | 25.1 | <1 |
| CC(=O)Oc1cncc(C2CC2)c1 | C=C(O)Oc1cncc(C2CC2)c1 | 25.3 | 25.7 | <1 |
| CC(=O)Oc1cncc(CN)c1 | C=C(O)Oc1cncc(CN)c1 | 25.0 | 25.4 | <1 |
| CC(=O)Oc1cncc(Cc2ccccc2)c1 | C=C(O)Oc1cncc(Cc2ccccc2)c1 | 24.8 | 25.2 | <1 |